Calculated bonds broken and formed (gas phase, 298.15 K, bond dissociation enthalpies in kJ/mol, from a machine-learned potential, ±2 kJ/mol)

OCc1nc(-c2ccccc2)cs1 + C (methane) -> CC(O)c1nc(-c2ccccc2)cs1 + [H][H] (hydrogen)
Broken: C-H in OCc1nc(-c2ccccc2)cs1 330.9, C-H in C (methane) 438.0
Formed: C-C in CC(O)c1nc(-c2ccccc2)cs1 300.7, H-H in [H][H] (hydrogen) 435.4
ΔH = 768.9 - 736.1 = 32.8 kJ/mol

OCc1nc(O)cs1 + CCl (chloromethane) -> CC(O)c1nc(O)cs1 + Cl (hydrogen chloride)
Broken: C-H in OCc1nc(O)cs1 324.6, C-Cl in CCl (chloromethane) 349.7
Formed: C-C in CC(O)c1nc(O)cs1 292.7, H-Cl in Cl (hydrogen chloride) 431.1
ΔH = 674.3 - 723.8 = -49.5 kJ/mol

Oc1csc(-c2ccccc2)n1 + F (hydrogen fluoride) -> Fc1csc(-c2ccccc2)n1 + O (water)
Broken: C-O in Oc1csc(-c2ccccc2)n1 482.9, F-H in F (hydrogen fluoride) 570.3
Formed: C-F in Fc1csc(-c2ccccc2)n1 532.6, O-H in O (water) 496.4
ΔH = 1053.2 - 1029.0 = 24.2 kJ/mol